# Geometry, calculated (gas phase, Å, at the energy minimum)

## NC(=O)[C@@H]1C[C@@H]2[C@@H](Cl)[C@]2(Br)[C@H]1C(N)=O, C8H10BrClN2O2

Rotational constants (GHz): 0.688, 0.364, 0.271

24
NC(=O)[C@@H]1C[C@@H]2[C@@H](Cl)[C@]2(Br)[C@H]1C(N)=O C8H10BrClN2O2
C 1.021 -1.583 -0.264
H 2.425 -0.314 1.786
C 0.631 0.623 2.052
C -0.683 -0.010 -1.416
H 0.032 2.852 0.080
C -0.045 -0.507 -0.105
H 1.487 0.954 0.107
H -2.615 0.220 -0.357
H -1.273 1.960 0.856
O -0.272 0.925 2.812
Br -0.054 -0.688 -3.079
C 0.504 0.777 0.544
H -0.893 2.112 -2.093
N 0.546 -2.822 -0.537
H -0.389 -2.931 -0.886
C -0.976 1.457 -1.239
H 1.901 -0.137 3.434
C -2.104 0.464 -1.279
N 1.815 0.112 2.465
H 1.222 -3.518 -0.798
Cl -3.186 0.455 -2.644
C -0.466 1.886 0.127
O 2.207 -1.361 -0.092
H -0.836 -0.925 0.526

## NC(=O)[C@@H]1C[C@@H]2C[C@@H](C(=O)[C@@]34CC[C@@H]3C[C@@H](/C=N/O)N4)C[C@@H]2C1, C17H25N3O3

Rotational constants (GHz): 0.454, 0.151, 0.142

48
NC(=O)[C@@H]1C[C@@H]2C[C@@H](C(=O)[C@@]34CC[C@@H]3C[C@@H](/C=N/O)N4)C[C@@H]2C1 C17H25N3O3
H -1.768 3.881 -0.223
C -3.005 -0.138 -0.676
C -1.906 1.689 -0.162
H -0.431 -0.605 0.198
C 1.461 0.113 -0.562
H 1.359 1.080 -0.067
H 2.920 -0.119 2.213
O -0.375 -0.018 -2.996
C 1.723 -2.293 -0.098
O 0.356 -1.855 3.892
H 1.176 -0.278 1.999
N 0.250 3.397 -1.686
C 2.302 -0.884 0.243
H -2.618 0.341 1.463
H -2.658 -1.150 -0.469
H -0.350 3.028 -3.609
H 3.127 -2.580 2.314
C -1.970 0.764 -1.416
H 2.483 -2.932 -0.548
C 2.141 -0.734 1.763
H -3.901 1.327 0.752
H 1.890 0.286 -1.550
C 1.270 -2.884 1.245
N -2.530 1.593 -2.473
H 3.216 -3.044 4.487
C -0.637 3.158 -2.567
H -0.229 -2.772 -0.986
H -0.939 1.724 0.334
H 3.355 -0.815 -0.028
N 2.267 -2.774 4.656
C 0.571 -2.037 -1.078
H 1.903 -2.807 5.591
C -2.966 0.811 0.546
C -2.326 3.069 -0.681
O 1.525 3.468 -2.274
H 1.365 -3.969 1.285
H -2.186 1.267 -3.371
H -3.391 3.228 -0.516
C 2.115 -2.167 2.301
C 0.118 -0.613 -0.747
H 0.224 -2.633 1.438
C -2.080 2.967 -2.183
H -2.689 3.669 -2.754
H 0.923 -2.046 -2.111
C 1.490 -2.242 3.677
C -0.711 0.038 -1.829
H 2.086 3.679 -1.525
H -3.948 -0.182 -1.213

## NC(=O)[C@@H]1C[C@@H]2C[C@H](C(=O)[C@@]34CC[C@@H]3C[C@@H](/C=N\O)N4)C[C@@H]2C1, C17H25N3O3

Rotational constants (GHz): 0.650, 0.124, 0.112

48
NC(=O)[C@@H]1C[C@@H]2C[C@H](C(=O)[C@@]34CC[C@@H]3C[C@@H](/C=N\O)N4)C[C@@H]2C1 C17H25N3O3
C 1.982 -1.042 4.026
H -3.923 0.402 0.251
C -1.981 1.217 -0.262
C -3.210 0.345 -0.573
C 2.589 0.907 2.530
H -0.756 0.983 -3.062
H -4.928 0.390 -1.895
C 2.854 -0.513 -0.351
C -2.631 -1.067 -0.712
H 4.552 -1.154 5.499
H 0.930 -1.205 4.226
C -3.141 -0.237 -2.970
H 3.544 1.228 2.941
C 3.669 0.689 0.175
C 2.469 1.148 1.033
H 1.251 -1.848 1.468
H -0.744 -1.880 0.028
H 1.787 1.416 3.066
C -2.550 0.609 -4.084
H 3.238 -1.493 -0.068
C -1.500 -1.145 0.310
C -0.929 0.307 0.393
O 0.563 0.737 -1.441
H -3.390 -1.831 -0.534
H -2.134 -2.137 -2.558
H 4.552 0.431 0.759
H -1.145 -0.736 -2.239
C -3.871 0.653 -1.917
H -2.241 2.054 0.385
H 3.335 -1.108 2.398
O 4.090 -0.965 4.679
C -2.162 -1.119 -2.172
H 2.658 -0.488 -1.419
H -1.578 1.641 -1.180
H -0.966 1.746 -4.601
C 0.417 0.352 -0.294
H 3.953 1.400 -0.597
H -3.812 1.712 -2.168
N 1.326 -0.861 1.686
C 1.632 -0.077 0.499
N -1.321 1.148 -3.879
O -3.186 0.834 -5.100
N 2.753 -1.223 5.026
H 2.076 2.130 0.785
C 2.396 -0.608 2.657
H -3.880 -0.857 -3.471
H -0.760 0.550 1.440
H -1.879 -1.435 1.290

## NC(=O)[C@H]1C[C@@H]2C[C@@H](C(=O)[C@@]34CC[C@@H]3C[C@H](/C=N\O)N4)C[C@H]2C1, C17H25N3O3

Rotational constants (GHz): 0.657, 0.098, 0.093

48
NC(=O)[C@H]1C[C@@H]2C[C@@H](C(=O)[C@@]34CC[C@@H]3C[C@H](/C=N\O)N4)C[C@H]2C1 C17H25N3O3
C 2.305 2.770 -1.704
C 0.152 1.546 -0.637
O -0.332 -1.258 -1.041
H 2.160 2.282 0.843
H 4.274 3.426 -0.993
H -4.777 -1.094 1.173
H 1.802 0.693 -1.695
H 5.200 3.954 -2.973
C 4.540 2.030 -2.589
H -0.353 0.874 1.387
H 4.524 1.651 0.556
C 1.657 0.203 0.843
C -4.162 -3.780 0.142
H 1.971 3.695 -1.229
H -0.141 2.516 -0.229
H -1.062 -2.583 2.905
H 1.987 -0.713 0.348
H -2.809 0.294 1.038
C -0.525 -0.803 0.070
H 0.103 -1.266 2.686
H -3.709 -4.667 0.566
H 4.075 0.463 -0.679
H -2.664 -0.893 3.773
C -0.925 -1.578 2.517
C 2.359 1.397 0.222
H -1.622 0.411 3.195
H 5.620 2.762 -4.156
H 2.152 2.867 -2.778
C -2.017 -0.575 2.957
C -3.837 -1.601 1.376
N -1.986 -2.743 0.500
H -3.960 -2.219 2.268
C 3.811 2.504 -1.347
C 0.151 0.480 0.505
N 5.212 2.998 -3.270
O -5.836 -2.744 -0.865
H -3.550 -1.946 -0.729
H 1.817 0.092 1.915
C -3.404 -2.493 0.209
O 4.499 0.880 -2.982
C -1.440 -1.511 1.045
H -1.485 -2.965 -0.354
H -6.676 -3.024 -1.235
C 3.809 1.421 -0.232
N -5.322 -3.954 -0.359
C 1.604 1.578 -1.080
C -2.649 -0.655 1.550
H -0.542 1.280 -1.432

## NC(=O)[C@@H]1C[C@@H]2C[C@H](C(=O)O)N[C@@H]2C1, C9H14N2O3

Rotational constants (GHz): 1.160, 0.532, 0.435

28
NC(=O)[C@@H]1C[C@@H]2C[C@H](C(=O)O)N[C@@H]2C1 C9H14N2O3
H -2.657 -1.478 0.144
O 3.923 0.243 0.222
H -2.845 0.734 -0.390
H 1.164 -2.340 -0.070
C -0.562 0.086 1.433
O -0.504 1.270 -2.412
N 2.115 1.369 -0.543
C 0.821 -1.315 0.056
H 1.112 1.392 -0.662
C -1.499 0.730 -2.007
H -1.120 1.926 0.641
C -0.571 -1.253 0.703
H -2.218 0.539 -3.721
H 2.697 1.897 -1.167
H -0.716 -2.083 1.394
O -2.493 0.322 -2.821
N -0.845 1.007 0.328
H -1.316 0.137 2.227
C 0.854 0.262 1.960
C 1.773 -0.504 0.972
H -1.554 -1.699 -1.203
C -1.818 0.399 -0.565
H 1.126 1.313 2.051
H 0.786 -0.864 -0.937
C -1.723 -1.129 -0.291
H 0.927 -0.183 2.952
H 2.429 -1.172 1.524
C 2.713 0.394 0.184

## NC(=O)[C@@H]1C[C@@H]2C[C@@H](COC3CCC3)C[C@@H]2CO1, C14H23NO3

Rotational constants (GHz): 1.083, 0.150, 0.149

41
NC(=O)[C@@H]1C[C@@H]2C[C@@H](COC3CCC3)C[C@@H]2CO1 C14H23NO3
O 0.803 1.275 -2.105
H -0.832 -3.215 0.751
C 0.124 -1.341 1.269
H 0.591 -0.528 3.239
C 2.916 0.673 -3.383
H -4.217 -2.144 1.829
H -1.925 0.530 1.877
C 0.046 -0.241 2.336
C -0.761 -2.530 1.595
H -1.675 -1.754 3.874
C -3.584 -0.986 3.385
C 0.691 0.949 1.630
H 1.683 2.272 -0.528
H 2.859 0.366 -5.626
H 0.945 2.509 -4.958
H 1.780 0.844 1.668
H -0.353 -3.078 2.453
C -1.409 0.037 2.706
C 0.214 0.855 0.165
N -4.509 -1.552 2.584
C -2.139 -1.263 3.008
H 3.883 0.802 -2.901
H 2.567 -0.351 -3.249
O -2.094 -2.137 1.892
C 1.310 1.272 -0.787
O -3.846 -0.282 4.343
C 2.756 1.123 -4.854
H 2.180 2.641 -2.785
C 1.327 1.599 -4.501
H 0.438 1.903 2.093
H 0.606 0.793 -4.625
C 1.774 1.654 -3.040
H 1.157 -1.699 1.217
H -1.306 -0.668 -0.205
H 0.253 -1.061 -0.901
H -5.479 -1.409 2.793
C -0.231 -0.612 -0.034
H -0.631 1.525 0.000
H 2.155 0.573 -0.709
H 3.409 1.961 -5.087
H -1.475 0.694 3.572